**Calculated bonds broken and formed (gas phase, 298.15 K, bond dissociation enthalpies in kJ/mol, ±2 kJ/mol)**

C=CCNCS + O (water) -> C=CO (vinyl alcohol) + CNCS
Broken: C-C in C=CCNCS 391, O-H in O (water) 496
Formed: C-O in C=CO (vinyl alcohol) 459, C-H in CNCS 388
ΔH = 887 - 847 = 40 kJ/mol

Cc1ccc(Cl)cc1 + ClCl (chlorine) -> Cl (hydrogen chloride) + ClCc1ccc(Cl)cc1
Broken: H-C in Cc1ccc(Cl)cc1 374, Cl-Cl in ClCl (chlorine) 242
Formed: H-Cl in Cl (hydrogen chloride) 431, C-Cl in ClCc1ccc(Cl)cc1 297
ΔH = 616 - 728 = -112 kJ/mol

C=COCC=CCO + C (methane) -> C=COCC=CC(C)O + [H][H] (hydrogen)
Broken: C-H in C=COCC=CCO 337, C-H in C (methane) 438
Formed: C-C in C=COCC=CC(C)O 305, H-H in [H][H] (hydrogen) 435
ΔH = 775 - 740 = 35 kJ/mol